A relaxed molecule, calculated positions (Å). Atoms in no particular order

25
C10H11NO3
C 1.657 0.913 -0.762
O -0.628 -3.654 0.472
C 1.206 3.261 -0.469
C 1.801 2.230 -1.186
H -0.840 -0.400 -1.375
O -3.259 -1.906 -0.317
C 0.923 0.610 0.382
H -1.409 -0.706 1.078
H -2.702 -1.927 -2.247
C -1.006 -1.383 -0.926
H 0.915 -0.895 1.905
C -0.679 -1.308 0.545
C -2.435 -1.775 -1.188
H 2.378 2.450 -2.074
C 0.472 2.970 0.676
H 1.452 -1.466 0.325
C 0.740 -0.813 0.832
O -1.002 -2.695 2.379
N -0.798 -2.672 1.178
H -0.346 -2.081 -1.443
H 0.013 3.766 1.243
H -0.232 1.432 1.996
H 2.126 0.112 -1.321
H 1.317 4.285 -0.796
C 0.333 1.652 1.098

Bonds of each atom but hydrogen, with their lengths:
C1: C4 1.391, C7 1.393, H23 1.084
O2: N19 1.221
C3: C4 1.390, C15 1.391, H24 1.081
C4: C1 1.391, C3 1.390, H14 1.082
O6: C13 1.206
C7: C1 1.393, C17 1.504, C25 1.395
C10: H5 1.093, C12 1.509, C13 1.505, H20 1.091
C12: H8 1.086, C10 1.509, C17 1.530, N19 1.508
C13: O6 1.206, H9 1.103, C10 1.505
C15: C3 1.391, H21 1.080, C25 1.391
C17: C7 1.504, H11 1.090, C12 1.530, H16 1.091
O18: N19 1.218
N19: O2 1.221, C12 1.508, O18 1.218
C25: C7 1.395, C15 1.391, H22 1.084

Double bonds: O6=C13, O18=N19
Aromatic bonds: C1:C4, C1:C7, C3:C4, C3:C15, C7:C25, C15:C25

SMILES: O=CC[C@H](Cc1ccccc1)[N+](=O)[O-]

Atoms in the order of the SMILES: O6, C13, C10, C12, C17, C7, C1, C4, C3, C15, C25, N19, O18, O2